Bond strengths (calculated, gas phase, 298.15 K, some bonds left out, machine-learned potential, ±0.4 kcal/mol)

C=CCC1C=C1:

bond  radicals formed                       bond dissociation enthalpy (kcal/mol)
C-H   [CH]=CCC1C=C1 + hydrogen atom ([H])   111.1
C-H   C=CCC1[C]=C1 + hydrogen atom ([H])    107.8
C-H   C=[C]CC1C=C1 + hydrogen atom ([H])    107.4
C-H   C=CC[C]1C=C1 + hydrogen atom ([H])    99.4
C-C   vinyl radical ([CH]=C) + [CH2]C1C=C1  95.8
C-H   C=C[CH]C1C=C1 + hydrogen atom ([H])   82.4
C-C   allyl radical ([CH2]C=C) + [CH]1C=C1  75.4

C=CCC1C=C1[N+](=O)[O-]:

bond  radicals formed                                   bond dissociation enthalpy (kcal/mol)
C-H   [CH]=CCC1C=C1[N+](=O)[O-] + hydrogen atom ([H])   111.8
C-H   C=CCC1[C]=C1[N+](=O)[O-] + hydrogen atom ([H])    111.4
C-H   C=[C]CC1C=C1[N+](=O)[O-] + hydrogen atom ([H])    108.0
C-C   vinyl radical ([CH]=C) + [CH2]C1C=C1[N+](=O)[O-]  97.1
C-H   C=CC[C]1C=C1[N+](=O)[O-] + hydrogen atom ([H])    87.0
C-H   C=C[CH]C1C=C1[N+](=O)[O-] + hydrogen atom ([H])   83.8
C-C   allyl radical ([CH2]C=C) + O=[N+]([O-])C1=C[CH]1  67.1
C-N   C=CCC1[C]=C1 + O=[N+][O-]                         61.4

CC#CC1=CC1N:

bond  radicals formed                        bond dissociation enthalpy (kcal/mol)
C-C   [C]#CC + NC1[C]=C1                     131.1
C-H   CC#CC1=[C]C1N + hydrogen atom ([H])    101.0
C-H   CC#CC1=C[C]1N + hydrogen atom ([H])    99.2
N-H   CC#CC1=CC1[NH] + hydrogen atom ([H])   96.0
C-N   CC#CC1=C[CH]1 + amino radical ([NH2])  88.7
C-H   [CH2]C#CC1=CC1N + hydrogen atom ([H])  87.6